Calculated positions (Å) and forces (eV/Å, ±0.009), one bond to hydrogen stretched or pressed. Atoms in the order of the SMILES, hydrogens last

molecule             bond    relaxed length (Å)  length (Å)  force on H, away from its neighbour (eV/Å)  energy above the relaxed shape (eV)
COP(=O)(OC)Oc1ccco1  C9–H19  1.07                0.99        4.10                                        0.16

COP(=O)(OC)Oc1ccco1

C1: at (-2.06, 1.76, 1.39); force (-0.01, -0.01, 0.01)
O2: at (-1.28, 0.56, 1.24); force (-0.02, 0.00, 0.00)
P3: at (0.19, 0.67, 0.75); force (0.02, 0.03, -0.03)
O4: at (0.47, 1.69, -0.25); force (-0.01, -0.03, 0.01)
O5: at (1.02, 0.76, 2.08); force (0.02, -0.01, 0.01)
C6: at (2.43, 0.99, 1.99); force (-0.03, -0.02, 0.00)
O7: at (0.51, -0.83, 0.30); force (0.00, 0.00, 0.00)
C8: at (0.08, -1.30, -0.90); force (-0.01, -0.06, -0.03)
C9: at (-0.14, -0.73, -2.11); force (-0.44, -3.88, 0.95)
C10: at (-0.55, -1.82, -2.95); force (0.02, -0.02, 0.06)
C11: at (-0.52, -2.93, -2.18); force (0.00, 0.03, 0.00)
O12: at (-0.14, -2.62, -0.90); force (-0.01, -0.03, 0.00)
H13: at (-1.91, 2.41, 0.53); force (0.00, 0.00, -0.01)
H14: at (-3.10, 1.44, 1.44); force (0.01, 0.00, 0.00)
H15: at (-1.78, 2.27, 2.30); force (0.00, 0.00, 0.00)
H16: at (2.63, 1.80, 1.29); force (0.01, 0.01, -0.02)
H17: at (2.93, 0.08, 1.67); force (0.00, 0.01, 0.00)
H18: at (2.76, 1.27, 2.99); force (0.00, 0.00, 0.02)
H19: at (-0.03, 0.23, -2.33); force (0.44, 3.96, -0.96)
H20: at (-0.81, -1.77, -3.99); force (-0.01, 0.00, -0.02)
H21: at (-0.73, -3.97, -2.36); force (0.00, 0.00, 0.01)